Computed conformers of O=S(=O)(N[C@H]1C[C@H]2CCNC[C@@H]2CN1)c1cccnc1 (isolated molecules, atoms numbered as in the SMILES, hydrogens last, from a machine-learned potential, ±0.004 eV):

conformer	shape	ΔE (eV)
1	O1-S2-N4-C5 27°; S2-N4-C5-C6 159°; O1-S2-C15-C16 167°; N4 on C5 equatorial; C8 on C7 equatorial; C11 on C12 equatorial; C6 on C7 equatorial; C13 on C12 equatorial	0.000
2	O1-S2-N4-C5 -161°; S2-N4-C5-C6 87°; O1-S2-C15-C16 137°; N4 on C5 equatorial; C8 on C7 equatorial; C11 on C12 equatorial; C6 on C7 equatorial; C13 on C12 equatorial	0.081
3	O1-S2-N4-C5 19°; S2-N4-C5-C6 67°; O1-S2-C15-C16 180°; N4 on C5 equatorial; C8 on C7 equatorial; C11 on C12 equatorial; C6 on C7 equatorial; C13 on C12 equatorial	0.120
4	O1-S2-N4-C5 30°; S2-N4-C5-C6 -64°; O1-S2-C15-C16 -13°; N4 on C5 equatorial; C8 on C7 equatorial; C11 on C12 equatorial; C6 on C7 equatorial; C13 on C12 equatorial	0.168
5	O1-S2-N4-C5 43°; S2-N4-C5-C6 -70°; O1-S2-C15-C16 158°; N4 on C5 equatorial; C8 on C7 equatorial; C11 on C12 equatorial; C6 on C7 equatorial; C13 on C12 equatorial	0.169